Distorted molecules, computed positions (Å) and forces (eV/Å, ±0.009). Atoms in the order of the SMILES, hydrogens last

O=P(O)(O)Cc1ccc(F)cc1

Energy above the relaxed shape: 1.573 eV

O1: at (-0.738, 2.472, -1.228); force (0.753, -0.202, 2.211)
P2: at (-0.369, 2.290, 0.224); force (0.006, -1.785, -4.253)
O3: at (0.182, 3.535, 0.925); force (0.116, 2.449, 0.810)
O4: at (-1.614, 1.827, 1.034); force (0.268, 0.110, 1.957)
C5: at (1.008, 1.072, 0.510); force (-6.709, -1.716, 4.817)
C6: at (0.538, -0.269, 0.055); force (0.458, -1.789, -0.834)
C7: at (0.477, -0.601, -1.319); force (0.050, 0.625, 1.326)
C8: at (0.090, -1.906, -1.698); force (0.106, 1.823, -1.117)
C9: at (-0.212, -2.809, -0.718); force (0.782, 1.905, -0.330)
F10: at (-0.602, -3.968, -1.161); force (-0.683, -2.106, 0.342)
C11: at (-0.095, -2.487, 0.659); force (-1.847, -5.552, -4.207)
C12: at (0.235, -1.322, 1.017); force (2.198, 7.617, -0.552)
H13: at (-0.264, 4.359, 0.627); force (0.485, -0.788, 0.311)
H14: at (-2.325, 1.528, 0.504); force (-0.893, -0.396, -0.894)
H15: at (1.720, 1.507, 0.055); force (5.534, 2.485, -3.487)
H16: at (1.207, 1.073, 1.624); force (-0.103, 0.005, -1.187)
H17: at (0.703, 0.195, -2.051); force (-0.208, -0.706, 0.338)
H18: at (-0.034, -2.054, -2.795); force (0.094, -0.523, 1.190)
H19: at (-0.355, -3.258, 1.282); force (-0.441, -1.604, 1.796)
H20: at (0.333, -1.015, 2.005); force (0.033, 0.146, 1.763)

Bond to hydrogen, length, relaxed length, force on H away from its neighbour:
O3–H13 0.983 0.962 -0.975
O4–H14 0.936 0.962 1.311
C5–H15 0.950 1.090 6.953
C5–H16 1.132 1.090 -1.187
C7–H17 1.105 1.082 -0.775
C8–H18 1.114 1.079 -1.113
C11–H19 1.025 1.080 2.411
C12–H20 1.039 1.081 1.722

C#C[C@@H](c1ccccc1)c1ccco1

Energy above the relaxed shape: 1.118 eV

C1: at (-0.795, -1.014, -3.198); force (0.341, 0.044, -1.023)
C2: at (-0.160, -0.554, -2.253); force (-1.615, -1.429, -2.593)
C3: at (0.549, -0.094, -1.102); force (1.019, -2.015, 1.033)
C4: at (-0.208, 0.826, -0.271); force (-3.110, 3.191, 1.446)
C5: at (-1.640, 1.110, -0.521); force (4.197, -0.817, 1.275)
C6: at (-2.297, 1.984, 0.254); force (-0.608, 2.834, 2.655)
C7: at (-1.608, 2.723, 1.299); force (-0.472, 0.678, 0.045)
C8: at (-0.236, 2.533, 1.504); force (-2.065, -0.799, -1.412)
C9: at (0.438, 1.603, 0.716); force (-1.384, -0.686, -0.814)
C10: at (1.040, -1.272, -0.233); force (-1.578, 0.774, -1.029)
C11: at (2.223, -1.698, 0.169); force (2.036, -0.772, 0.892)
C12: at (1.975, -2.809, 1.124); force (-1.614, 2.353, -2.270)
C13: at (0.615, -2.929, 1.149); force (1.342, -0.230, -0.336)
O14: at (0.071, -2.030, 0.311); force (-1.580, 0.366, 0.126)
H15: at (-1.207, -1.369, -4.210); force (0.805, 0.785, 2.467)
H16: at (1.422, 0.418, -1.418); force (1.044, 0.385, -0.438)
H17: at (-2.072, 0.590, -1.291); force (-1.186, -1.069, -1.641)
H18: at (-3.354, 2.257, 0.140); force (0.475, -0.466, -0.274)
H19: at (-2.119, 3.555, 1.926); force (0.622, -1.756, -1.278)
H20: at (0.251, 3.106, 2.226); force (0.861, 0.717, 0.990)
H21: at (1.466, 1.476, 0.866); force (1.429, -0.290, 0.178)
H22: at (3.163, -1.273, -0.201); force (-0.395, -0.420, 0.537)
H23: at (2.715, -3.379, 1.530); force (1.503, -1.426, 1.274)
H24: at (-0.057, -3.649, 1.571); force (-0.066, 0.049, 0.190)

Bond to hydrogen, length, relaxed length, force on H away from its neighbour:
C1–H15 1.149 1.063 -2.704
C3–H16 1.060 1.093 1.176
C5–H17 1.025 1.081 2.276
C6–H18 1.098 1.082 -0.545
C7–H19 1.160 1.081 -2.224
C8–H20 1.042 1.081 1.482
C9–H21 1.047 1.084 1.464
C11–H22 1.096 1.076 -0.683
C12–H23 1.018 1.075 2.398
C13–H24 1.071 1.075 0.083

C=C(C)[C@@H](CN)COC

Energy above the relaxed shape: 1.481 eV

C1: at (-1.830, 0.980, -1.397); force (2.029, -2.135, 2.915)
C2: at (-0.582, 0.450, -0.984); force (-3.391, 1.195, -0.666)
C3: at (0.677, 0.814, -1.722); force (-2.408, -4.135, -2.591)
C4: at (-0.495, -0.469, 0.196); force (-0.679, -0.183, 2.003)
C5: at (-0.398, -1.948, -0.209); force (2.364, 2.091, -2.296)
N6: at (-1.506, -2.418, -0.929); force (0.463, -0.870, -1.891)
C7: at (0.693, -0.138, 1.133); force (-2.346, 4.719, -4.193)
O8: at (0.552, 1.316, 1.481); force (1.631, -2.314, 1.281)
C9: at (1.664, 1.583, 2.404); force (-0.537, 2.468, -1.464)
H10: at (-2.773, 0.824, -0.771); force (1.515, 0.161, -1.112)
H11: at (-1.839, 1.599, -2.246); force (-0.296, 0.707, -0.902)
H12: at (1.234, -0.151, -2.032); force (-0.762, 1.570, 0.217)
H13: at (1.257, 1.329, -1.116); force (2.909, 2.491, 2.749)
H14: at (0.392, 1.408, -2.575); force (0.265, 0.023, -0.409)
H15: at (-1.445, -0.444, 0.841); force (1.100, 0.487, -0.939)
H16: at (0.537, -2.004, -0.836); force (-0.790, -0.238, 0.264)
H17: at (-0.169, -2.545, 0.613); force (-0.025, -1.076, 1.586)
H18: at (-2.257, -2.478, -0.321); force (-1.953, -0.122, 0.923)
H19: at (-1.746, -1.863, -1.752); force (0.157, -0.106, 0.653)
H20: at (1.597, -0.257, 0.602); force (1.281, -0.251, -0.439)
H21: at (0.643, -0.668, 1.957); force (-0.080, -2.687, 4.090)
H22: at (2.603, 1.530, 1.803); force (-0.419, -0.390, 0.761)
H23: at (1.694, 1.014, 3.349); force (-0.212, -0.070, -0.641)
H24: at (1.538, 2.688, 2.626); force (0.183, -1.334, 0.101)

Bond to hydrogen, length, relaxed length, force on H away from its neighbour:
C1–H10 1.143 1.082 -1.882
C1–H11 1.051 1.081 1.148
C3–H12 1.157 1.092 -1.735
C3–H13 0.984 1.091 4.710
C3–H14 1.078 1.087 0.266
C4–H15 1.149 1.093 -1.427
C5–H16 1.127 1.092 -0.790
C5–H17 1.041 1.092 1.863
N6–H18 0.968 1.013 2.102
N6–H19 1.021 1.012 -0.621
C7–H20 1.055 1.099 1.347
C7–H21 0.981 1.098 4.891
C9–H22 1.116 1.095 -0.744
C9–H23 1.103 1.095 -0.519
C9–H24 1.134 1.086 -1.300

C=C[C@@H](N/C=C\Oc1ccccc1)SC

Energy above the relaxed shape: 5.118 eV

C1: at (0.864, 1.097, 3.607); force (2.387, 4.266, -4.727)
C2: at (0.664, -0.117, 3.475); force (-1.753, -10.133, 1.312)
C3: at (0.835, -1.146, 2.354); force (1.923, 2.567, -1.450)
N4: at (1.033, -0.337, 1.102); force (-2.613, 1.239, -0.151)
C5: at (0.921, -1.156, -0.039); force (1.352, 1.244, -1.856)
C6: at (0.483, -0.684, -1.237); force (0.349, -2.601, -0.816)
O7: at (-0.217, 0.455, -1.321); force (2.028, 1.118, 1.994)
C8: at (-1.227, 0.586, -2.122); force (-1.662, 7.418, -0.671)
C9: at (-2.019, -0.356, -2.547); force (-1.614, -7.531, -2.122)
C10: at (-3.103, -0.233, -3.424); force (1.351, 4.815, 1.553)
C11: at (-3.445, 1.200, -3.701); force (-9.653, -13.741, -6.422)
C12: at (-2.810, 2.115, -3.264); force (8.436, 12.910, 5.423)
C13: at (-1.671, 1.965, -2.417); force (1.406, -3.090, 0.446)
S14: at (2.323, -2.354, 2.573); force (-0.511, 1.370, -0.340)
C15: at (3.686, -1.154, 2.541); force (-4.191, 5.857, 0.926)
H16: at (0.712, 1.628, 4.419); force (-0.738, 2.227, 3.922)
H17: at (1.273, 1.634, 2.739); force (-0.248, 0.093, 0.379)
H18: at (0.359, -0.776, 4.334); force (0.006, 1.197, -0.242)
H19: at (0.062, -1.871, 2.173); force (-0.733, -0.048, 0.690)
H20: at (0.306, 0.566, 0.997); force (2.318, -3.298, 0.663)
H21: at (1.639, -1.978, -0.092); force (-0.517, 0.019, 0.254)
H22: at (0.633, -1.215, -2.237); force (-0.154, 0.549, 1.723)
H23: at (-1.649, -1.434, -2.321); force (-0.927, 1.690, -0.201)
H24: at (-3.679, -1.046, -3.727); force (-0.748, -0.965, -0.538)
H25: at (-4.431, 1.224, -4.346); force (2.181, 0.673, 1.184)
H26: at (-2.935, 3.238, -3.477); force (-0.579, -1.869, 0.065)
H27: at (-1.027, 2.737, -1.983); force (-0.666, 0.068, -0.496)
H28: at (3.624, -0.300, 1.659); force (0.380, -2.823, 1.756)
H29: at (4.587, -1.571, 2.769); force (2.411, -1.258, 0.021)
H30: at (3.438, -0.395, 3.508); force (0.782, -1.964, -2.282)

Bond to hydrogen, length, relaxed length, force on H away from its neighbour:
C1–H16 0.982 1.081 4.561
C1–H17 1.100 1.082 -0.346
C2–H18 1.125 1.082 -0.888
C3–H19 1.075 1.098 0.443
N4–H20 1.164 1.012 -4.066
C5–H21 1.093 1.080 -0.366
C6–H22 1.142 1.080 -1.784
C9–H23 1.162 1.080 -1.902
C10–H24 1.041 1.081 1.324
C11–H25 1.178 1.081 -2.459
C12–H26 1.150 1.081 -1.774
C13–H27 1.095 1.080 -0.540
C15–H28 1.229 1.087 -3.240
C15–H29 1.019 1.087 2.652
C15–H30 1.254 1.087 -3.103